Enthalpies of isomers (calculated, isolated molecules, 298.15 K)

C8H14O2 (±0.2 kcal/mol):

{"isomer": "C/C(=C/C(C)(C)C)C(=O)O", "relative_enthalpy_kcal_per_mol": 2.7}
{"isomer": "C/C(=C\\C(C)(C)C)C(=O)O", "relative_enthalpy_kcal_per_mol": 0.0}

C9H14O3 (±0.5 kcal/mol):

{"isomer": "CO[C@H]1C(=O)OC[C@@H]1C1CCC1", "relative_enthalpy_kcal_per_mol": 10.3}
{"isomer": "CO[C@H]1COC(=O)[C@@H]1C1CCC1", "relative_enthalpy_kcal_per_mol": 8.6}
{"isomer": "O=C1OC[C@H](C2CC2)[C@H]1CCO", "relative_enthalpy_kcal_per_mol": 0.0}

C9H16O3 (±0.2 kcal/mol):

{"isomer": "C=C[C@H](COC)O/C=C\\COC", "relative_enthalpy_kcal_per_mol": 0.8}
{"isomer": "C=C[C@H](COC)O/C=C/COC", "relative_enthalpy_kcal_per_mol": 0.0}